**Tautomers, computed (isolated molecules, 298.15 K, ±1.4 to 3 kJ/mol)**

| tautomer A | tautomer B | ΔH (A to B) (kJ/mol) | ΔG (A to B) (kJ/mol) |
| --- | --- | --- | --- |
| O=C(Cc1ccncc1)C(O)O | O=C(C=C1C=CNC=C1)C(O)O | 37 | 39 |
| O=C(Cc1ccncc1)C(O)O | O=C(O)C(O)Cc1ccncc1 | -63 | -60 |
| O=C(Cc1ccncc1)C(O)O | OC(O)=C(O)C=C1C=CNC=C1 | 107 | 107 |
| O=C(Cc1ccncc1)C(O)O | OC(=Cc1ccncc1)C(O)O | 28 | 29 |
| C=CCC(=O)CN(C)C | C=CCC(O)=CN(C)C | 23 | 24 |
| C=CCC(=O)CN(C)C | CC=CC(O)=CN(C)C | -1 | 1 |
| C=CCC(=O)CN(C)C | CC=CC(=O)CN(C)C | -18 | -18 |
| C=CCC(=O)CN(C)C | C=CC=C(O)CN(C)C | 6 | 10 |
| Nc1cc2ccc(C3CC3)cc2o1 | N=C1Cc2ccc(C3CC3)cc2O1 | 0 | 1 |
| CC(=O)Oc1cccc(S(=O)(=O)NCCl)c1 | C=C(O)Oc1cccc(S(=O)(=O)NCCl)c1 | 103 | 105 |
| N#CC1CCC(=O)C(CO)C1 | N#CC1CCC(O)=C(CO)C1 | 37 | 36 |
| N#CC1CCC(=O)C(CO)C1 | N#CC1CC=C(O)C(CO)C1 | 44 | 43 |
| C=Cc1nc(Nc2cnns2)c(C#N)s1 | C=Cc1nc(N=c2cn[nH]s2)c(C#N)s1 | 25 | 26 |
| CCNC(=O)CN | CCN=C(O)CN | 57 | 59 |
| CCNC(=O)CN | CCNC(O)=CN | 109 | 110 |
| CCNC(=O)CN | CCNC(O)C=N | 109 | 110 |
| CC(=O)NC1CCC(=O)C(C2CC2)C1 | CC(O)=NC1CCC(O)=C(C2CC2)C1 | 83 | 85 |
| CC(=O)NC1CCC(=O)C(C2CC2)C1 | C=C(O)NC1CCC(O)=C(C2CC2)C1 | 132 | 137 |
| CC(=O)NC1CCC(=O)C(C2CC2)C1 | C=C(O)NC1CCC(=O)C(C2CC2)C1 | 113 | 119 |
| CC(=O)NC1CCC(=O)C(C2CC2)C1 | CC(=O)NC1CC=C(O)C(C2CC2)C1 | 41 | 43 |
| CCNC(=O)C(N)S(C)(=O)=O | CCNC(O)C(=N)S(C)(=O)=O | 115 | 116 |
| CCNC(=O)C(N)S(C)(=O)=O | CCN=C(O)C(N)S(C)(=O)=O | 62 | 62 |
| CCNC(=O)C(N)S(C)(=O)=O | CCNC(O)=C(N)S(C)(=O)=O | 65 | 67 |
| CC(=O)NCS(N)(=O)=O | CC(O)=NCS(N)(=O)=O | 49 | 52 |
| CC(=O)NCS(N)(=O)=O | C=C(O)NCS(N)(=O)=O | 105 | 108 |
| COC(=O)c1cccc(C(=O)NCC(C)=O)c1 | COC(=O)c1cccc(C(O)=NC=C(C)O)c1 | 73 | 77 |
| COC(=O)c1cccc(C(=O)NCC(C)=O)c1 | COC(=O)c1cccc(C(O)=NCC(C)=O)c1 | 55 | 61 |
| COC(=O)c1cccc(C(=O)NCC(C)=O)c1 | COC(=O)c1cccc(C(=O)NC=C(C)O)c1 | 29 | 36 |
| COC(=O)c1cccc(C(=O)NCC(C)=O)c1 | C=C(O)CN=C(O)c1cccc(C(=O)OC)c1 | 109 | 115 |